**Deprotonation enthalpies, calculated (gas phase, 298.15 K, machine-learned potential, ±0.5 kcal/mol)**

**C#CCOC(=O)NC**

ion formed	atom	deprotonation enthalpy (kcal/mol)
C#CCOC(=O)[N-]C	N	357.8
[C-]#CCOC(=O)NC	C	372.6

**[N-]=[N+]=NCS**

ion formed	atom	deprotonation enthalpy (kcal/mol)
[N-]=[N+]=NC[S-]	S	341.8

**O=C(NC[N+](=O)[O-])OC[N+](=O)[O-]**

ion formed	atom	deprotonation enthalpy (kcal/mol)
O=C([N-]C[N+](=O)[O-])OC[N+](=O)[O-]	N	331.3
O=C(NC[N+](=O)[O-])O[CH-][N+](=O)[O-]	C	338.5
O=C(N[CH-][N+](=O)[O-])OC[N+](=O)[O-]	C	339.2

**CC(C)(C)C1c2cc(CN)cnc2CC1(S)OC(F)(F)F**

ion formed	atom	deprotonation enthalpy (kcal/mol)
CC(C)(C)C1c2cc(CN)cnc2CC1([S-])OC(F)(F)F	S	332.0
CC(C)(C)C1c2cc(C[NH-])cnc2CC1(S)OC(F)(F)F	N	382.3

**OOCCOC(F)(F)F**

ion formed	atom	deprotonation enthalpy (kcal/mol)
[O-]OCCOC(F)(F)F	O	359.7

**CCC(N)C(=O)NCN**

ion formed	atom	deprotonation enthalpy (kcal/mol)
CCC(N)C(=O)[N-]CN	N	355.1
CC[C-](N)C(=O)NCN	C	373.3
CCC(N)C(=O)NC[NH-]	N	382.2

**Nc1ccnc(C2CC2)n1**

ion formed	atom	deprotonation enthalpy (kcal/mol)
[NH-]c1ccnc(C2CC2)n1	N	353.1